# Reaction enthalpies from bond strengths, computed (isolated molecules, 298.15 K, bond dissociation enthalpies in kJ/mol, machine-learned potential, ±2 kJ/mol)

C=C(CC(C)=O)C1CC1 + ammonia, N -> C=C(CN)C1CC1 + acetaldehyde, CC=O; broken C-C in C=C(CC(C)=O)C1CC1 296.0, N-H in ammonia, N 448.6; formed C-N in C=C(CN)C1CC1 305.4, C-H in acetaldehyde, CC=O 372.9; ΔH 744.6 - 678.3 = 66.3 kJ/mol

CCCOC(=O)CCO + ammonia, N -> CCCOC(=O)CCN + water, O; broken C-O in CCCOC(=O)CCO 403.9, N-H in ammonia, N 448.6; formed C-N in CCCOC(=O)CCN 364.0, O-H in water, O 496.4; ΔH 852.5 - 860.4 = -7.9 kJ/mol

COC(C)(O)CF + hydrogen, [H][H] -> CC(O)CF + methanol, CO; broken C-O in COC(C)(O)CF 369.4, H-H in hydrogen, [H][H] 435.4; formed C-H in CC(O)CF 395.5, O-H in methanol, CO 438.1; ΔH 804.8 - 833.6 = -28.8 kJ/mol